# Enthalpies of homolysis, computed (gas phase, 298.15 K, from a machine-learned potential, ±0.5 kcal/mol)

## COC(=O)C1=CCC1

bond: radicals formed | enthalpy of homolysis (kcal/mol)
C-H: COC(=O)C1=[C]CC1 + [H] | 112.6
C-C: CO[C]=O + [C]1=CCC1 | 107.2
C-O: C[O] + O=[C]C1=CCC1 | 99.4
C-H: [CH2]OC(=O)C1=CCC1 + [H] | 98.9
C-H: COC(=O)C1=CC[CH]1 + [H] | 92.6
C-H: COC(=O)C1=C[CH]C1 + [H] | 88.3
C-O: [CH3] + [O]C(=O)C1=CCC1 | 88.0

## COC(=O)C1C=CC1

C-H: COC(=O)C1[C]=CC1 + [H] | 112.5
C-H: COC(=O)C1C=[C]C1 + [H] | 112.3
C-O: C[O] + O=[C]C1C=CC1 | 99.8
C-H: [CH2]OC(=O)C1C=CC1 + [H] | 99.4
C-H: COC(=O)C1[CH]C=C1 + [H] | 91.8
C-O: [CH3] + [O]C(=O)C1C=CC1 | 87.4
C-H: COC(=O)[C]1C=CC1 + [H] | 85.9
C-C: CO[C]=O + [CH]1C=CC1 | 84.1

## COC1=CC([N+](=O)[O-])C1

C-H: COC1=[C]C([N+](=O)[O-])C1 + [H] | 116.3
C-O: C[O] + O=[N+]([O-])C1C=[C]C1 | 109.1
C-H: [CH2]OC1=CC([N+](=O)[O-])C1 + [H] | 99.9
C-H: COC1=CC([N+](=O)[O-])[CH]1 + [H] | 93.5
C-H: COC1=C[C]([N+](=O)[O-])C1 + [H] | 90.3
C-O: [CH3] + [O]C1=CC([N+](=O)[O-])C1 | 63.3
C-N: COC1=C[CH]C1 + O=[N+][O-] | 57.0

## COC1=CCC1

C-H: COC1=[C]CC1 + [H] | 114.1
C-O: C[O] + [C]1=CCC1 | 105.7
C-H: [CH2]OC1=CCC1 + [H] | 98.6
C-H: COC1=C[CH]C1 + [H] | 93.4
C-H: COC1=CC[CH]1 + [H] | 92.9
C-O: [CH3] + [O]C1=CCC1 | 57.9

## COC1C=C(C2CO2)C1

C-H: COC1[C]=C(C2CO2)C1 + [H] | 112.4
C-C: COC1C=[C]C1 + [CH]1CO1 | 110.3
C-H: COC1C=C(C2[CH]O2)C1 + [H] | 103.9
C-H: [CH2]OC1C=C(C2CO2)C1 + [H] | 97.1
C-H: COC1C=C([C]2CO2)C1 + [H] | 94.3
C-H: COC1[CH]C(C2CO2)=C1 + [H] | 92.9
C-H: CO[C]1C=C(C2CO2)C1 + [H] | 87.5
C-O: [CH3] + [O]C1C=C(C2CO2)C1 | 82.9
C-O: C[O] + [CH]1C=C(C2CO2)C1 | 77.7

## COCC1=CC(Br)C1

C-H: COCC1=[C]C(Br)C1 + [H] | 113.7
C-C: [CH2]OC + BrC1C=[C]C1 | 100.5
C-H: [CH2]OCC1=CC(Br)C1 + [H] | 96.8
C-H: COCC1=CC(Br)[CH]1 + [H] | 92.0
C-H: COCC1=C[C](Br)C1 + [H] | 91.9
C-O: [CH3] + [O]CC1=CC(Br)C1 | 84.5
C-H: CO[CH]C1=CC(Br)C1 + [H] | 80.4
C-O: C[O] + [CH2]C1=CC(Br)C1 | 69.6
C-Br: COCC1=C[CH]C1 + [Br] | 63.4

## COCC1=CCC1

C-H: COCC1=[C]CC1 + [H] | 111.5
C-C: [CH2]OC + [C]1=CCC1 | 99.4
C-H: [CH2]OCC1=CCC1 + [H] | 96.1
C-H: COCC1=CC[CH]1 + [H] | 92.0
C-H: COCC1=C[CH]C1 + [H] | 91.1
C-O: [CH3] + [O]CC1=CCC1 | 84.2
C-H: CO[CH]C1=CCC1 + [H] | 81.3
C-O: C[O] + [CH2]C1=CCC1 | 69.5

## COCC1C=CC1

C-H: COCC1[C]=CC1 + [H] | 111.5
C-H: COCC1C=[C]C1 + [H] | 111.3
C-H: [CH2]OCC1C=CC1 + [H] | 96.1
C-H: CO[CH]C1C=CC1 + [H] | 95.0
C-H: COCC1[CH]C=C1 + [H] | 91.1
C-H: COC[C]1C=CC1 + [H] | 90.3
C-O: C[O] + [CH2]C1C=CC1 | 85.2
C-O: [CH3] + [O]CC1C=CC1 | 83.9
C-C: [CH2]OC + [CH]1C=CC1 | 77.9